Calculated geometry (gas phase, Å, at the energy minimum)

42
C13H21FO4S3
C -3.324 3.376 -2.452
O 1.631 -4.772 3.364
C -0.353 0.635 -0.354
C 1.131 -2.983 1.545
H 0.682 -0.894 1.796
H 3.965 -3.934 2.045
H -3.024 1.374 -1.610
O 1.531 -2.380 4.042
C 3.657 -3.253 2.832
H -1.825 4.976 0.260
H 2.797 -1.107 -1.413
C -1.792 4.231 -0.536
H 3.919 -2.228 2.591
F 1.408 -2.090 -2.461
S -0.918 1.975 -2.591
C -0.413 2.060 -0.843
O 0.858 0.087 -0.592
H -1.087 4.603 -1.283
C -2.724 1.974 -2.469
H -0.707 3.114 0.967
H -2.854 3.953 -3.251
O -1.266 0.035 0.154
C 0.969 -1.309 -0.288
C -1.291 2.915 0.065
H 0.636 -4.156 -0.204
S 2.838 -3.328 -0.626
H 2.357 -1.194 1.336
C 1.326 -1.512 1.175
H -3.590 5.137 -1.285
H -3.846 3.658 -0.388
H -3.049 1.439 -3.362
C 2.020 -1.852 -1.243
C -3.198 4.129 -1.133
H 0.083 -3.152 1.808
H -4.385 3.297 -2.701
H -2.140 2.311 0.386
H 4.103 -3.544 3.781
H 0.602 2.453 -0.892
S 1.916 -3.391 3.101
C 1.505 -3.957 0.420
H 1.836 -4.913 0.822
H 0.016 -1.787 -0.513

Structure: CS(=O)(=O)[C@@H]1CS[C@@H](F)[C@H](OC(=O)[C@@H]2CCCCCS2)C1